Calculated positions (nm), relaxed molecules. Atoms in the order of the SMILES, hydrogens last

atom x y z
C1 -0.1283 -0.1956 -0.1602
O2 -0.0753 -0.0667 -0.1384
C3 -0.0526 -0.0432 -0.0011
C4 0.0102 0.0947 0.0145
C5 0.1409 0.1005 -0.0607
O6 0.2471 0.1249 -0.0077
C7 0.0284 0.1325 0.1607
O8 0.1123 0.0420 0.2298
H9 -0.2232 -0.2085 -0.1074
H10 -0.0586 -0.2729 -0.1266
H11 -0.1449 -0.2061 -0.2669
H12 0.0134 -0.1197 0.0409
H13 -0.1471 -0.0468 0.0544
H14 -0.0571 0.1665 -0.0337
H15 0.1357 0.0798 -0.1686
H16 -0.0680 0.1302 0.2113
H17 0.0674 0.2344 0.1671
H18 0.2001 0.0540 0.1927

Bonds of each atom but hydrogen, with their lengths:
C1: O2 0.1411, H9 0.1094, H10 0.1094, H11 0.1085
O2: C1 0.1411, C3 0.1411
C3: O2 0.1411, C4 0.1523, H12 0.1094, H13 0.1097
C4: C3 0.1523, C5 0.1509, C7 0.1521, H14 0.1096
C5: C4 0.1509, O6 0.1212, H15 0.1100
O6: C5 0.1212
C7: C4 0.1521, O8 0.1414, H16 0.1089, H17 0.1093
O8: C7 0.1414, H18 0.0961

Double bond: C5=O6

C4 [C@H]: H14, C5, C7 anticlockwise seen from C3

SMILES: COC[C@H](C=O)CO

---

atom x y z
C1 -0.0753 0.2806 -0.2919
C2 -0.0495 0.2638 -0.1492
C3 -0.0287 0.2492 -0.0314
C4 -0.0041 0.2287 0.1114
C5 -0.0522 0.0939 0.1609
N6 -0.1314 0.1041 0.2615
O7 -0.1726 -0.0195 0.3134
C8 -0.0037 -0.0283 0.0941
C9 0.1219 -0.0271 0.0323
C10 0.1713 -0.1385 -0.0336
C11 0.0951 -0.2551 -0.0422
N12 0.1414 -0.3651 -0.1137
C13 -0.0316 -0.2563 0.0166
C14 -0.0797 -0.1453 0.0841
H15 -0.0012 0.3463 -0.3371
H16 -0.1738 0.3239 -0.3086
H17 -0.0712 0.1846 -0.3430
H18 0.1027 0.2391 0.1318
H19 -0.0551 0.3049 0.1701
H20 -0.2249 0.0081 0.3890
H21 0.1826 0.0621 0.0350
H22 0.2690 -0.1346 -0.0800
H23 0.1003 -0.4530 -0.0867
H24 0.2415 -0.3715 -0.1210
H25 -0.0928 -0.3452 0.0092
H26 -0.1777 -0.1494 0.1287

Bonds of each atom but hydrogen, with their lengths:
C1: C2 0.1460, H15 0.1089, H16 0.1089, H17 0.1088
C2: C1 0.1460, C3 0.1205
C3: C2 0.1205, C4 0.1463
C4: C3 0.1463, C5 0.1514, H18 0.1092, H19 0.1089
C5: C4 0.1514, N6 0.1284, C8 0.1475
N6: C5 0.1284, O7 0.1402
O7: N6 0.1402, H20 0.0960
C8: C5 0.1475, C9 0.1400, C14 0.1399
C9: C8 0.1400, C10 0.1385, H21 0.1079
C10: C9 0.1385, C11 0.1396, H22 0.1082
C11: C10 0.1396, N12 0.1391, C13 0.1397
N12: C11 0.1391, H23 0.1007, H24 0.1006
C13: C11 0.1397, C14 0.1385, H25 0.1082
C14: C8 0.1399, C13 0.1385, H26 0.1077

Double bond: C5=N6
Triple bond: C2#C3
Aromatic bonds: C8:C9, C8:C14, C9:C10, C10:C11, C11:C13, C13:C14

C5=N6 Z: C8 and O7 on the same side

SMILES: CC#CC/C(=N/O)c1ccc(N)cc1

---

atom x y z
O1 0.0769 0.3212 -0.1171
C2 0.0032 0.2495 -0.1796
O3 -0.0526 0.2870 -0.2966
C4 -0.0388 0.1109 -0.1401
C5 0.0291 0.0635 -0.0129
C6 -0.0178 -0.0759 0.0258
C7 0.0453 -0.1254 0.1545
Cl8 0.2211 -0.1508 0.1357
C9 -0.0145 -0.2559 0.2032
F10 -0.0155 -0.3484 0.1046
F11 -0.1440 -0.2333 0.2383
H12 -0.0214 0.3766 -0.3140
H13 -0.0176 0.0442 -0.2239
H14 -0.1476 0.1115 -0.1293
H15 0.1371 0.0644 -0.0269
H16 0.0078 0.1340 0.0677
H17 -0.1261 -0.0757 0.0408
H18 0.0039 -0.1473 -0.0537
H19 0.0336 -0.0524 0.2344
H20 0.0380 -0.2973 0.2890

Bonds of each atom but hydrogen, with their lengths:
O1: C2 0.1203
C2: O1 0.1203, O3 0.1349, C4 0.1501
O3: C2 0.1349, H12 0.0965
C4: C2 0.1501, C5 0.1518, H13 0.1092, H14 0.1093
C5: C4 0.1518, C6 0.1521, H15 0.1089, H16 0.1092
C6: C5 0.1521, C7 0.1516, H17 0.1093, H18 0.1090
C7: C6 0.1516, Cl8 0.1786, C9 0.1516, H19 0.1089
Cl8: C7 0.1786
C9: C7 0.1516, F10 0.1352, F11 0.1361, H20 0.1088
F10: C9 0.1352
F11: C9 0.1361

Double bond: O1=C2

C7 [C@H]: H19, Cl8, C9 anticlockwise seen from C6

SMILES: O=C(O)CCC[C@H](Cl)C(F)F

---

atom x y z
N1 0.0347 -0.3252 0.1297
C2 -0.0248 -0.3052 0.0102
O3 -0.1029 -0.3862 -0.0379
C4 0.0131 -0.1779 -0.0628
C5 -0.1088 -0.1041 -0.1114
O6 -0.2008 -0.1790 -0.1769
C7 -0.1310 0.0272 -0.0947
C8 -0.0393 0.1241 -0.0333
C9 0.0967 0.1307 -0.0653
C10 0.1809 0.2238 -0.0056
C11 0.1283 0.3135 0.0864
Cl12 0.2322 0.4302 0.1608
C13 -0.0068 0.3117 0.1182
C14 -0.0894 0.2176 0.0581
H15 0.0101 -0.4074 0.1819
H16 0.0922 -0.2551 0.1721
H17 0.0733 -0.2091 -0.1487
H18 0.0739 -0.1131 -0.0005
H19 -0.1864 -0.2720 -0.1518
H20 -0.2270 0.0641 -0.1285
H21 0.1370 0.0640 -0.1404
H22 0.2856 0.2283 -0.0313
H23 -0.0464 0.3829 0.1891
H24 -0.1946 0.2158 0.0829

Bonds of each atom but hydrogen, with their lengths:
N1: C2 0.1350, H15 0.1004, H16 0.1001
C2: N1 0.1350, O3 0.1224, C4 0.1516
O3: C2 0.1224
C4: C2 0.1516, C5 0.1506, H17 0.1094, H18 0.1085
C5: C4 0.1506, O6 0.1355, C7 0.1342
O6: C5 0.1355, H19 0.0974
C7: C5 0.1342, C8 0.1469, H20 0.1083
C8: C7 0.1469, C9 0.1399, C14 0.1400
C9: C8 0.1399, C10 0.1390, H21 0.1082
C10: C9 0.1390, C11 0.1388, H22 0.1079
C11: C10 0.1388, Cl12 0.1731, C13 0.1388
Cl12: C11 0.1731
C13: C11 0.1388, C14 0.1389, H23 0.1080
C14: C8 0.1400, C13 0.1389, H24 0.1081

Double bonds: C2=O3, C5=C7
Aromatic bonds: C8:C9, C8:C14, C9:C10, C10:C11, C11:C13, C13:C14

C5=C7 E: O6 and C8 on opposite sides

SMILES: NC(=O)C/C(O)=C\c1ccc(Cl)cc1

---

atom x y z
O1 0.1046 0.2846 -0.0954
C2 0.0614 0.2438 0.0100
C3 0.1481 0.1766 0.1151
C4 0.1291 0.0273 0.1071
C5 0.0278 -0.0358 0.1792
C6 0.0045 -0.1720 0.1641
C7 0.0831 -0.2470 0.0772
C8 0.1852 -0.1850 0.0059
C9 0.2078 -0.0487 0.0207
N10 -0.0713 0.2614 0.0501
C11 -0.1678 0.1885 0.0093
C12 -0.1632 0.0772 -0.0832
C13 -0.0741 0.0298 -0.1753
C14 -0.1341 -0.0858 -0.2327
C15 -0.2549 -0.0999 -0.1722
O16 -0.2751 -0.0016 -0.0817
H17 0.2513 0.2036 0.0942
H18 0.1197 0.2134 0.2136
H19 -0.0336 0.0223 0.2469
H20 -0.0745 -0.2197 0.2204
H21 0.0654 -0.3529 0.0656
H22 0.2473 -0.2429 -0.0611
H23 0.2866 -0.0003 -0.0357
H24 -0.2668 0.2104 0.0486
H25 0.0208 0.0739 -0.1996
H26 -0.0933 -0.1495 -0.3090
H27 -0.3343 -0.1715 -0.1823

Bonds of each atom but hydrogen, with their lengths:
O1: C2 0.1210
C2: O1 0.1210, C3 0.1519, N10 0.1397
C3: C2 0.1519, C4 0.1507, H17 0.1087, H18 0.1089
C4: C3 0.1507, C5 0.1394, C9 0.1394
C5: C4 0.1394, C6 0.1390, H19 0.1083
C6: C5 0.1390, C7 0.1391, H20 0.1081
C7: C6 0.1391, C8 0.1391, H21 0.1080
C8: C7 0.1391, C9 0.1390, H22 0.1082
C9: C4 0.1394, C8 0.1390, H23 0.1083
N10: C2 0.1397, C11 0.1276
C11: N10 0.1276, C12 0.1448, H24 0.1087
C12: C11 0.1448, C13 0.1366, O16 0.1369
C13: C12 0.1366, C14 0.1423, H25 0.1074
C14: C13 0.1423, C15 0.1358, H26 0.1074
C15: C14 0.1358, O16 0.1351, H27 0.1074
O16: C12 0.1369, C15 0.1351

Double bonds: O1=C2, N10=C11
Aromatic bonds: C4:C5, C4:C9, C5:C6, C6:C7, C7:C8, C8:C9, C12:C13, C12:O16, C13:C14, C14:C15, C15:O16

N10=C11 Z: C2 and C12 on the same side

SMILES: O=C(Cc1ccccc1)/N=C\c1ccco1

---

atom x y z
C1 -0.0125 -0.1900 -0.1884
P2 -0.0981 -0.1595 -0.0297
C3 0.0093 -0.2516 0.0860
N4 -0.0456 0.0088 0.0042
C5 0.0882 0.0482 0.0056
O6 0.1778 -0.0289 -0.0199
C7 0.1217 0.1912 0.0410
C8 0.0086 0.2859 0.0671
O9 0.0243 0.4025 0.0942
N10 -0.1165 0.2298 0.0581
C11 -0.1507 0.0987 0.0283
O12 -0.2667 0.0667 0.0239
H13 -0.0365 -0.2926 -0.2166
H14 -0.0544 -0.1244 -0.2646
H15 0.0952 -0.1775 -0.1831
H16 -0.0182 -0.2259 0.1882
H17 -0.0142 -0.3572 0.0714
H18 0.1155 -0.2351 0.0704
H19 0.1826 0.2317 -0.0396
H20 0.1856 0.1889 0.1291
H21 -0.1955 0.2903 0.0746

Bonds of each atom but hydrogen, with their lengths:
C1: P2 0.1829, H13 0.1091, H14 0.1089, H15 0.1086
P2: C1 0.1829, C3 0.1828, N4 0.1795
C3: P2 0.1828, H16 0.1089, H17 0.1092, H18 0.1086
N4: P2 0.1795, C5 0.1395, C11 0.1404
C5: N4 0.1395, O6 0.1209, C7 0.1511
O6: C5 0.1209
C7: C5 0.1511, C8 0.1498, H19 0.1088, H20 0.1089
C8: C7 0.1498, O9 0.1207, N10 0.1374
O9: C8 0.1207
N10: C8 0.1374, C11 0.1387, H21 0.1009
C11: N4 0.1404, N10 0.1387, O12 0.1204
O12: C11 0.1204

Double bonds: C5=O6, C8=O9, C11=O12

SMILES: CP(C)N1C(=O)CC(=O)NC1=O